## Computed conformers (gas phase, atoms numbered as in the SMILES, hydrogens last, ±0.4 kJ/mol)

### C=C/C=C\C=C\Br

conformer: shape | ΔE (kJ/mol)
1: C1-C2-C3-C4 -180°; C3-C4-C5-C6 180° | 0.0
2: C1-C2-C3-C4 42°; C3-C4-C5-C6 -174° | 12.5
3: C1-C2-C3-C4 174°; C3-C4-C5-C6 -42° | 12.6
4: C1-C2-C3-C4 -46°; C3-C4-C5-C6 -47° | 32.7

### C=C/C=C\C=C/C

1: C1-C2-C3-C4 180°; C3-C4-C5-C6 -180° | 0.0
2: C1-C2-C3-C4 176°; C3-C4-C5-C6 -54° | 9.3
3: C1-C2-C3-C4 40°; C3-C4-C5-C6 -172° | 13.1
4: C1-C2-C3-C4 -37°; C3-C4-C5-C6 -52° | 27.7

### C=C/C=C/C=C/C=C/B(O)O

1: C1-C2-C3-C4 -180°; C3-C4-C5-C6 -180°; C5-C6-C7-C8 -179°; C7-C8-B9-O10 -177°; C8-B9-O10-H21 0° | 0.0
2: C1-C2-C3-C4 -180°; C3-C4-C5-C6 -180°; C5-C6-C7-C8 -180°; C7-C8-B9-O10 -180°; C8-B9-O10-H21 -180° | 1.9
3: C1-C2-C3-C4 -180°; C3-C4-C5-C6 -179°; C5-C6-C7-C8 -179°; C7-C8-B9-O10 -180°; C8-B9-O10-H21 180° | 10.5

### C=C/C=C/C=C\C=C/B(O)O

1: C1-C2-C3-C4 180°; C3-C4-C5-C6 179°; C5-C6-C7-C8 -180°; C7-C8-B9-O10 -2°; C8-B9-O10-H21 180° | 0.0
2: C1-C2-C3-C4 180°; C3-C4-C5-C6 180°; C5-C6-C7-C8 -173°; C7-C8-B9-O10 34°; C8-B9-O10-H21 4° | 3.5
3: C1-C2-C3-C4 179°; C3-C4-C5-C6 179°; C5-C6-C7-C8 -180°; C7-C8-B9-O10 178°; C8-B9-O10-H21 -180° | 11.4
4: C1-C2-C3-C4 180°; C3-C4-C5-C6 174°; C5-C6-C7-C8 -47°; C7-C8-B9-O10 -37°; C8-B9-O10-H21 179° | 21.1
5: C1-C2-C3-C4 -26°; C3-C4-C5-C6 -179°; C5-C6-C7-C8 179°; C7-C8-B9-O10 0°; C8-B9-O10-H21 -180° | 24.4

### C=C/C=C/C=C/C=C/C(=C)C

1: C1-C2-C3-C4 180°; C3-C4-C5-C6 180°; C5-C6-C7-C8 180°; C7-C8-C9-C10 -180° | 0.0
2: C1-C2-C3-C4 -27°; C3-C4-C5-C6 179°; C5-C6-C7-C8 179°; C7-C8-C9-C10 179° | 13.2
3: C1-C2-C3-C4 -179°; C3-C4-C5-C6 180°; C5-C6-C7-C8 -179°; C7-C8-C9-C10 31° | 13.2
4: C1-C2-C3-C4 180°; C3-C4-C5-C6 -19°; C5-C6-C7-C8 180°; C7-C8-C9-C10 -180° | 13.4
5: C1-C2-C3-C4 -180°; C3-C4-C5-C6 180°; C5-C6-C7-C8 -21°; C7-C8-C9-C10 -180° | 13.6

### C=C/C=C/C=C\C=C/C(=C)C

1: C1-C2-C3-C4 -180°; C3-C4-C5-C6 180°; C5-C6-C7-C8 -180°; C7-C8-C9-C10 -180° | 0.0
2: C1-C2-C3-C4 180°; C3-C4-C5-C6 -178°; C5-C6-C7-C8 57°; C7-C8-C9-C10 -168° | 11.4
3: C1-C2-C3-C4 27°; C3-C4-C5-C6 180°; C5-C6-C7-C8 -179°; C7-C8-C9-C10 -179° | 13.1
4: C1-C2-C3-C4 179°; C3-C4-C5-C6 -36°; C5-C6-C7-C8 170°; C7-C8-C9-C10 -180° | 13.3
5: C1-C2-C3-C4 -27°; C3-C4-C5-C6 179°; C5-C6-C7-C8 174°; C7-C8-C9-C10 -45° | 14.2